**Geometry, computed (gas phase, Å, at the energy minimum)**

N[C@H](Br)CCS, C3H8BrNS:

14
C3H8BrNS
H 0.18 2.22 1.90
C -0.09 -1.21 -1.12
H -1.13 0.77 0.61
H 0.17 -2.04 -0.46
H 0.35 0.87 -1.37
H 0.30 -1.44 -2.11
H 1.57 1.72 1.18
Br 0.08 -0.83 2.09
H 1.60 -0.04 -0.50
S -1.89 -1.18 -1.32
C -0.05 0.63 0.67
H -2.19 -1.39 -0.03
N 0.58 1.82 1.06
C 0.52 0.09 -0.62

Rotational constants (GHz): 2.495, 1.072, 0.860

C=C[C@H](CC(C)=O)O/C=C/[C@H]1CO1, C10H14O3:

27
C10H14O3
C 0.90 1.98 -0.09
H 0.01 -1.99 -0.51
H -2.53 -0.39 -1.18
H 2.55 3.97 1.10
O -0.96 0.59 -0.39
H 4.00 3.53 0.17
O 3.14 1.16 0.05
C -0.99 -1.78 -0.87
H -3.10 -3.13 0.33
C -1.53 -0.57 -0.83
H -3.09 -4.59 -0.78
H 1.64 -0.20 1.65
C -2.85 -3.55 -0.63
C 2.91 3.53 0.18
H 0.61 2.40 -1.06
H -1.23 -3.58 -2.10
H 2.54 4.15 -0.64
H 0.97 -0.06 -0.73
C -0.38 -0.28 2.23
H 0.40 2.59 0.67
C 0.41 0.54 -0.01
C -1.75 -2.94 -1.39
H -0.17 -0.66 3.22
C 0.61 -0.03 1.37
C 2.40 2.12 0.05
O -3.11 -2.70 -1.75
H -1.41 -0.11 1.96

Rotational constants (GHz): 1.994, 0.316, 0.306

C/C(=C\c1ccc(N)cc1)C(=O)O, C10H11NO2:

24
C10H11NO2
C -1.72 1.43 0.32
H 0.42 -3.23 -0.59
O -3.53 2.94 0.61
H -3.14 -0.15 -0.03
C 1.80 0.27 0.20
N 3.06 -3.05 -0.80
C -0.43 1.19 0.64
C -0.05 -1.21 -0.04
H 2.65 -3.79 -1.34
H 3.74 -0.55 -0.21
O -1.62 3.39 1.67
H 3.94 -2.75 -1.17
H 2.20 1.25 0.44
C 0.81 -2.24 -0.39
H -1.11 -1.43 0.05
H 0.06 1.95 1.25
C 2.67 -0.74 -0.17
H -1.96 0.07 -1.32
C 2.19 -2.01 -0.48
C -2.39 2.63 0.86
C -2.57 0.59 -0.59
C 0.42 0.07 0.25
H -2.18 4.13 1.94
H -3.29 1.22 -1.10

Rotational constants (GHz): 2.526, 0.342, 0.306